## Reaction enthalpies from bond strengths, calculated (isolated molecules, 298.15 K, bond dissociation enthalpies in kcal/mol, ±0.5 kcal/mol)

COc1ccc(C(C)(C)C)nn1 + hydrogen chloride, Cl -> CC(C)(C)Cl + COc1cccnn1
Broken: C-C in COc1ccc(C(C)(C)C)nn1 97.6, Cl-H in hydrogen chloride, Cl 103.0
Formed: C-Cl in CC(C)(C)Cl 85.4, C-H in COc1cccnn1 109.4
ΔH = 200.6 - 194.8 = 5.8 kcal/mol

COc1ccc(C)nn1 + hydrogen bromide, Br -> bromomethane, CBr + COc1cccnn1
Broken: C-C in COc1ccc(C)nn1 102.0, Br-H in hydrogen bromide, Br 87.2
Formed: C-Br in bromomethane, CBr 70.2, C-H in COc1cccnn1 109.4
ΔH = 189.2 - 179.6 = 9.6 kcal/mol

COc1ccc(O)nn1 + hydrogen chloride, Cl -> Oc1ccc(Cl)nn1 + methanol, CO
Broken: C-O in COc1ccc(O)nn1 104.9, Cl-H in hydrogen chloride, Cl 103.0
Formed: C-Cl in Oc1ccc(Cl)nn1 93.1, O-H in methanol, CO 104.7
ΔH = 207.9 - 197.8 = 10.1 kcal/mol

CS(=O)(=O)c1ccc(C(F)(F)F)nn1 + hydrogen peroxide, OO -> OC(F)(F)F + CS(=O)(=O)c1ccc(O)nn1
Broken: C-C in CS(=O)(=O)c1ccc(C(F)(F)F)nn1 103.4, O-O in hydrogen peroxide, OO 50.1
Formed: C-O in OC(F)(F)F 114.6, C-O in CS(=O)(=O)c1ccc(O)nn1 116.9
ΔH = 153.5 - 231.5 = -78.0 kcal/mol